## Computed enthalpies of homolysis of Cc1ccc(NO)nc1 (isolated molecules, 298.15 K, some bonds left out, machine-learned potential, ±2 kJ/mol)

bond: radicals formed | enthalpy of homolysis (kJ/mol)
- C-C: methyl radical, [CH3] + ONc1cc[c]cn1 | 438.4
- C-N: Cc1cc[c]nc1 + [NH]O | 353.6
- N-O: Cc1ccc([NH])nc1 + hydroxyl radical, [OH] | 219.6
- C-H: [CH2]c1ccc(NO)nc1 + hydrogen atom, [H] | 377.2
- C-H: Cc1[c]cc(NO)nc1 + hydrogen atom, [H] | 468.4
- C-H: Cc1c[c]c(NO)nc1 + hydrogen atom, [H] | 476.9
- N-H: Cc1ccc([N]O)nc1 + hydrogen atom, [H] | 312.9
- O-H: Cc1ccc(N[O])nc1 + hydrogen atom, [H] | 299.4